Bonds broken and formed (computed, gas phase, 298.15 K, bond dissociation enthalpies in kJ/mol, ±2 kJ/mol)

C1=C(c2ccccc2)CCC1 + hydrogen peroxide (OO) → water (O) + OC1=C(c2ccccc2)CCC1: ΔH -288 kJ/mol
  broken: H-C in C1=C(c2ccccc2)CCC1 474, O-O in hydrogen peroxide (OO) 210
  formed: H-O in water (O) 496, C-O in OC1=C(c2ccccc2)CCC1 476

NC(=O)C1CCCC(ON=O)C1 + water (O) → NC(=O)O + O=NOC1CCCCC1: ΔH -15 kJ/mol
  broken: C-C in NC(=O)C1CCCC(ON=O)C1 361, O-H in water (O) 496
  formed: C-O in NC(=O)O 457, C-H in O=NOC1CCCCC1 415